## Electron affinities of radicals, computed (isolated molecules, 298.15 K, from a machine-learned potential, ±0.02 eV)

radical: anion | electron affinity (eV)
CSC1=CC=C(C(C)C)[N]1: CSc1ccc(C(C)C)[n-]1 | 2.101